## Computed oxidation of the C(=O)-H group with hydrogen peroxide with OO by substituent (gas phase, 298.15 K, from a machine-learned potential, ±3 kJ/mol)

| substituent | molecule | product | reaction enthalpy (kJ/mol) |
| --- | --- | --- | --- |
| methoxymethyl | COCC(C=O)Cc1ccccc1 | COCC(Cc1ccccc1)C(=O)O + O | -368.8 |
| 4-fluorophenyl | O=CC(Cc1ccccc1)c1ccc(F)cc1 | O=C(O)C(Cc1ccccc1)c1ccc(F)cc1 + O | -367.9 |
| tert-butyl | CC(C)(C)C(C=O)Cc1ccccc1 | CC(C)(C)C(Cc1ccccc1)C(=O)O + O | -374.7 |
| vinyl | C=CC(C=O)Cc1ccccc1 | C=CC(Cc1ccccc1)C(=O)O + O | -371.0 |
| 2-thienyl | O=CC(Cc1ccccc1)c1cccs1 | O=C(O)C(Cc1ccccc1)c1cccs1 + O | -365.4 |